## Calculated tautomers (isolated molecules, 298.15 K, from a machine-learned potential, ±0.5 kcal/mol)

tautomer A	tautomer B	ΔH (A to B) (kcal/mol)	ΔG (A to B) (kcal/mol)	B at equilibrium (%)
CC(=O)c1ccc(S(C)(=O)=O)cn1	C=C(O)c1ccc(S(C)(=O)=O)cn1	7.8	8.6	<1
CC(=O)NOC(=O)CC(=O)O	CC(=O)NOC(=O)C=C(O)O	8.0	8.2	<1
CC(=O)NOC(=O)CC(=O)O	C=C(O)NOC(O)=CC(=O)O	29.5	30.9	<1
CC(=O)NOC(=O)CC(=O)O	CC(O)=NOC(=O)C=C(O)O	10.1	10.8	<1
CC(=O)NOC(=O)CC(=O)O	CC(=O)NOC(O)=CC(=O)O	10.3	10.6	<1